## Bond strengths, computed (isolated molecules, 298.15 K, ±0.03 eV)

### O=[N+]([O-])c1ccc(S)cc1C(F)(F)F

bond: radicals formed, bond dissociation enthalpy (eV)
- C-S: O=[N+]([O-])c1cc[c]cc1C(F)(F)F + [SH], 3.837
- C-C: O=[N+]([O-])c1[c]cc(S)cc1 + F[C](F)F, 4.520
- C-F: O=[N+]([O-])c1ccc(S)cc1[C](F)F + [F], 5.118
- C-H: O=[N+]([O-])c1[c]cc(S)cc1C(F)(F)F + [H], 5.026
- C-H: O=[N+]([O-])c1c[c]c(S)cc1C(F)(F)F + [H], 4.946
- S-H: O=[N+]([O-])c1ccc([S])cc1C(F)(F)F + [H], 3.595
- C-H: O=[N+]([O-])c1ccc(S)[c]c1C(F)(F)F + [H], 4.956
- C-N: O=[N+][O-] + FC(F)(F)c1[c]ccc(S)c1, 2.910

### O=[N+]([O-])c1ccc2c(c1)CCCCS2

- C-H: O=[N+]([O-])c1[c]cc2c(c1)CCCCS2 + [H], 5.016
- C-H: O=[N+]([O-])c1c[c]c2c(c1)CCCCS2 + [H], 4.938
- C-H: O=[N+]([O-])c1[c]c2c(cc1)SCCCC2 + [H], 4.980
- C-H: O=[N+]([O-])c1ccc2c(c1)[CH]CCCS2 + [H], 3.861
- C-H: O=[N+]([O-])c1ccc2c(c1)C[CH]CCS2 + [H], 4.265
- C-H: O=[N+]([O-])c1ccc2c(c1)CC[CH]CS2 + [H], 4.235
- C-H: O=[N+]([O-])c1ccc2c(c1)CCC[CH]S2 + [H], 3.999
- C-N: O=[N+][O-] + [c]1ccc2c(c1)CCCCS2, 3.205